Reaction thermochemistry (calculated, isolated molecules, 298.15 K, ±0.03 eV):

| reaction | heat of reaction (eV) | Gibbs energy of reaction (eV) |
| --- | --- | --- |
| C#Cc1cscc1N + nitric acid (O[N+](=O)[O-]) -> C#Cc1csc([N+](=O)[O-])c1N + water (O) | -1.414 | -1.350 |
| C#Cc1cscc1N + hydrogen ([H][H]) -> C=Cc1cscc1N | -1.708 | -1.310 |
| CCCCBr + methane (C) -> bromomethane (CBr) + butane (CCCC) | 0.197 | 0.161 |
| CCCCBr + hydrogen chloride (Cl) -> CCCCCl + hydrogen bromide (Br) | 0.094 | 0.092 |
| C#CC1CCCC(S)O1 + hydrogen ([H][H]) -> C=CC1CCCC(S)O1 | -1.853 | -1.468 |
| C#CC1CCCC(S)O1 + methane (C) -> acetylene (C#C) + CC1CCCC(S)O1 | 0.092 | 0.098 |
| CCC1CCCCSC1 + hydrogen peroxide (OO) -> CCC1CCCCS(=O)C1 + water (O) | -2.181 | -2.115 |
| CCC1CCCCSC1 + chlorine (ClCl) -> CCC1(Cl)CCCCSC1 + hydrogen chloride (Cl) | -1.500 | -1.447 |